Geometry of N#CCC[C@@](O)(C#N)c1ccc(C#N)cc1, C12H9N3O, computed (isolated molecules, Å, at the energy minimum):

Rotational constants (GHz): 1.047, 0.254, 0.234

25
N#CCC[C@@](O)(C#N)c1ccc(C#N)cc1
N 3.880 -2.584 -2.374
C 3.551 -1.833 -1.559
C 3.095 -0.886 -0.544
C 1.576 -0.728 -0.598
C 1.055 0.255 0.455
O 1.476 -0.252 1.706
C 1.671 1.584 0.229
N 2.167 2.614 0.053
C -0.461 0.355 0.360
C -1.083 1.358 -0.379
C -2.466 1.388 -0.492
C -3.233 0.411 0.142
C -4.663 0.442 0.034
N -5.817 0.465 -0.052
C -2.614 -0.597 0.885
C -1.232 -0.623 0.989
H 3.402 -1.244 0.437
H 3.588 0.071 -0.717
H 1.263 -0.385 -1.583
H 1.091 -1.685 -0.408
H 1.160 0.333 2.402
H -0.492 2.125 -0.862
H -2.952 2.166 -1.061
H -3.216 -1.349 1.373
H -0.747 -1.399 1.564